**Molecules in contact (calculated, isolated molecules, best geometry found, against the relaxed molecules far apart, machine-learned potential, ±0.1 kcal/mol)**

| pair | interaction energy (kcal/mol) |
| --- | --- |
| guanidinium, NC(N)=[NH2+] with isobutane, CC(C)C | -6.5 |